# Calculated tautomers (isolated molecules, 298.15 K, machine-learned potential, ±1.5 kJ/mol)

tautomer A           tautomer B         ΔH (A to B) (kJ/mol)  ΔG (A to B) (kJ/mol)  B at equilibrium (%)
Fc1cc[nH]c(=S)c1     Fc1ccnc(S)c1       -7.1                  -8.6                  97
CCNC(O)=CON=O        CCNC(=O)CON=O      -101.4                -101.3                >99
CCN=C(O)CON=O        CCNC(=O)CON=O      -68.0                 -68.1                 >99
CCC1=NN=C(S)C1       CCc1cc(S)n[nH]1    -64.6                 -65.8                 >99
CCC1=NNC(=S)C1       CCc1cc(S)n[nH]1    -24.0                 -26.4                 >99
CCc1cc(=S)[nH][nH]1  CCc1cc(S)n[nH]1    -43.6                 -46.8                 >99
CCc1cc(S)[nH]n1      CCc1cc(S)n[nH]1    1.6                   0.9                   41
C=COC(C=C)C(=N)O     C=COC(C=C)C(N)=O   -53.4                 -54.6                 >99
C=COC(C=C)=C(N)O     C=COC(C=C)C(N)=O   -80.2                 -80.5                 >99
N#Cc1cc(=N)o[nH]1    N#Cc1cc(N)on1      -77.4                 -78.0                 >99
N#CC1=NOC(=N)C1      N#Cc1cc(N)on1      -47.3                 -47.1                 >99
C=C(O)N=CCCO         CC(=O)NC=CCO       -84.1                 -89.1                 >99
CC(=O)N=CCCO         CC(=O)NC=CCO       -22.9                 -24.8                 >99
CC(O)=NC=CCO         CC(=O)NC=CCO       -59.0                 -57.7                 >99
C=C(O)NC=CCO         CC(=O)NC=CCO       -101.1                -103.3                >99
COCC(O)=CC1CC1       COCC(=O)CC1CC1     -28.4                 -29.4                 >99
COC=C(O)CC1CC1       COCC(=O)CC1CC1     -28.4                 -27.9                 >99
[O-][N+](O)=CCCBr    O=[N+]([O-])CCCBr  -46.5                 -45.7                 >99
C=C(O)NCCOO          CC(=O)NCCOO        -122.9                -118.2                >99
CC(O)=NCCOO          CC(=O)NCCOO        -68.6                 -68.8                 >99
OC(O)=C1CCC1O        O=C(O)C1CCC1O      -108.8                -106.0                >99
O=NC=C1N=CNN1        ON=Cc1ncn[nH]1     -169.6                -168.7                >99
ON=C=C1N=CNN1        ON=Cc1ncn[nH]1     -246.7                -240.7                >99
ON=Cc1nnc[nH]1       ON=Cc1ncn[nH]1     -21.5                 -21.1                 >99
ON=Cc1nc[nH]n1       ON=Cc1ncn[nH]1     -14.7                 -15.5                 >99
NC=C(O)CC(F)(F)F     NCC(=O)CC(F)(F)F   -19.1                 -21.8                 >99
N=CC(O)CC(F)(F)F     NCC(=O)CC(F)(F)F   -36.0                 -38.1                 >99
NCC(O)=CC(F)(F)F     NCC(=O)CC(F)(F)F   -31.1                 -35.1                 >99